# Bonds broken and formed, calculated (isolated molecules, 298.15 K, bond dissociation enthalpies in kcal/mol, machine-learned potential, ±0.4 kcal/mol)

N=C(O)CCCl + hydrogen chloride, Cl → ClCCCl + N=CO; broken C-C in N=C(O)CCCl 94.2, Cl-H in hydrogen chloride, Cl 103.0; formed C-Cl in ClCCCl 83.6, C-H in N=CO 102.3; ΔH 197.2 - 185.9 = 11.3 kcal/mol